## Bonds broken and formed, calculated (gas phase, 298.15 K, bond dissociation enthalpies in kJ/mol, ±2 kJ/mol)

CCC(C)CCCO + hydrogen chloride (Cl) → CCC(Cl)CCCO + methane (C)
Broken: C-C in CCC(C)CCCO 367.0, Cl-H in hydrogen chloride (Cl) 431.1
Formed: C-Cl in CCC(Cl)CCCO 363.0, C-H in methane (C) 438.0
ΔH = 798.1 - 801.0 = -2.9 kJ/mol

CCC1CC1C(N)=O + hydrogen chloride (Cl) → NC(=O)C1CC1CCl + methane (C)
Broken: C-C in CCC1CC1C(N)=O 363.1, Cl-H in hydrogen chloride (Cl) 431.1
Formed: C-Cl in NC(=O)C1CC1CCl 342.5, C-H in methane (C) 438.0
ΔH = 794.2 - 780.5 = 13.7 kJ/mol

Oc1ccnc(Cl)c1 + methane (C) → Cc1ccnc(Cl)c1 + water (O)
Broken: C-O in Oc1ccnc(Cl)c1 472.5, C-H in methane (C) 438.0
Formed: C-C in Cc1ccnc(Cl)c1 435.8, O-H in water (O) 496.4
ΔH = 910.5 - 932.2 = -21.7 kJ/mol